Geometry, computed (isolated molecules, Å, at the energy minimum)

**C#C[C@]12CO[C@@H](C(=O)Nc3nnn[nH]3)[C@H]1CCN2, C10H12N6O2**

30
C#C[C@]12CO[C@@H](C(=O)Nc3nnn[nH]3)[C@H]1CCN2 C10H12N6O2
H 1.64 -1.44 1.33
H -3.03 -0.44 -2.81
C 0.29 1.44 -0.91
H 0.29 2.41 1.03
H -1.78 0.52 0.64
N -2.66 -1.35 -2.59
C -0.31 -0.78 1.62
N -1.40 -2.94 -1.84
C 2.54 1.19 3.38
H -1.24 1.10 2.20
C -1.50 -1.64 -1.99
H 3.17 0.11 -0.34
C -0.80 0.62 -1.58
H -0.92 -1.61 1.26
N 0.99 -0.78 0.93
H 2.96 1.42 4.33
C -0.92 0.60 1.30
N -0.57 -0.72 -1.57
C 1.50 0.59 1.00
C 2.42 0.89 -0.17
O -1.80 1.14 -2.04
N -2.55 -3.44 -2.38
H 2.92 1.85 -0.03
H 0.18 2.46 -1.27
N -3.31 -2.51 -2.83
H 0.23 -1.06 -1.05
O 1.56 0.92 -1.30
C 0.23 1.39 0.65
C 2.07 0.94 2.30
H -0.19 -0.89 2.71

Rotational constants (GHz): 0.991, 0.272, 0.250

**C#C[C@]12CO[C@@H](C(=O)Nc3nnn[nH]3)[C@@H]1CCN2, C10H12N6O2**

30
C#C[C@]12CO[C@@H](C(=O)Nc3nnn[nH]3)[C@@H]1CCN2 C10H12N6O2
C 2.31 2.17 2.09
H 1.29 -1.07 -0.66
O 1.49 -0.50 1.94
H -1.53 -1.89 1.37
H -3.13 -0.75 -2.27
N 2.58 1.58 3.26
C -0.24 -2.30 -3.19
N 1.73 1.56 1.01
C -1.43 -1.81 0.29
N 3.20 3.59 3.39
H -0.90 -2.68 -0.08
C -1.22 -0.39 -1.59
C -0.66 -1.44 -2.46
C -2.81 -1.65 -0.42
H -1.15 1.76 -1.47
H 1.60 2.10 0.16
H 0.14 -3.06 -3.83
C -0.57 0.95 -1.91
H -3.60 -1.39 0.29
O 0.73 0.84 -1.28
H -3.09 -2.58 -0.92
C 0.72 -0.21 -0.30
H -1.21 0.31 0.38
N 2.69 3.43 2.14
N -2.66 -0.53 -1.40
N 3.14 2.50 4.07
C 1.35 0.25 0.99
C -0.75 -0.53 -0.15
H 2.40 0.62 3.51
H -0.40 1.14 -2.97

Rotational constants (GHz): 1.148, 0.208, 0.198